Isomers (calculated, isolated molecules, 298.15 K)

**C6H9NO4S (±0.2 kcal/mol)**

isomer	ΔH relative to the lowest isomer listed (kcal/mol)
COC(=O)/C=C/C=N/S(C)(=O)=O	0.0
COC(=O)/C=C\C=N\S(C)(=O)=O	1.5
COC(=O)/C=C/C=N\S(C)(=O)=O	2.7
COC(=O)/C=C\C=N/S(C)(=O)=O	3.9

**C7H13NOS (±0.5 kcal/mol)**

isomer	ΔH relative to the lowest isomer listed (kcal/mol)
CC(=O)NC1CCSCC1	0.0
CSC/C=C/CNC(C)=O	20.4
CN[C@H]1CC[C@@H](C=O)SC1	28.4
C=CCN(C)C(=O)CSC	29.7
C=C[C@H](S/C=C\O)N(C)C	54.2
C=C[C@H](S)OC/C=C/CN	59.7

**C3H6BClO4 (±0.4 kcal/mol)**

isomer	ΔH relative to the lowest isomer listed (kcal/mol)
O=C(O)[C@H](CCl)B(O)O	0.0
O=C(O)[C@H](Cl)CB(O)O	3.1
O=C(CB(O)O)[C@H](O)Cl	13.7
O=C(CCl)[C@H](O)B(O)O	21.3

**C15H29FNPS (±0.3 kcal/mol)**

isomer	ΔH relative to the lowest isomer listed (kcal/mol)
CP(C)[C@]1(NC[C@H]2CC[C@H](F)C2)CCCC[C@@H](S)C1	0.0
CP(C)[C@]1(NC[C@H]2CC[C@H](F)C2)CCCC[C@H](S)C1	0.4
CP(C)[C@]1(NC[C@H]2CC[C@@H](F)C2)CCCC[C@H](S)C1	0.5
CP(C)[C@]1(NC[C@H]2CC[C@@H](F)C2)CCCC[C@@H](S)C1	1.1

**C8H8N4O2S (±0.2 kcal/mol)**

isomer	ΔH relative to the lowest isomer listed (kcal/mol)
O=C(O)[C@H]1CS[C@H]1/N=C/c1cnncn1	0.0
O=C(O)[C@H]1CS[C@@H]1/N=C/c1cnncn1	1.0
O=C(O)[C@H]1CS[C@@H]1/N=C\c1cnncn1	5.6
O=C(O)[C@H]1CS[C@H]1/N=C\c1cnncn1	6.5

**C13H13N3O2S (±0.3 kcal/mol)**

isomer	ΔH relative to the lowest isomer listed (kcal/mol)
CCc1nnc(O[C@H](c2ccccc2)[C@@H](O)C#N)s1	0.0
CCc1nnc(O[C@H](c2ccccc2)[C@H](O)C#N)s1	1.3

**C12H12S (±0.2 kcal/mol)**

isomer	ΔH relative to the lowest isomer listed (kcal/mol)
CC#Cc1cccc(/C=C/SC)c1	0.0
CC#Cc1cccc(/C=C\SC)c1	0.4

**C5H12ClN3 (±0.19 kcal/mol)**

isomer	ΔH relative to the lowest isomer listed (kcal/mol)
CN[C@H]1NC[C@H](N)[C@@H]1Cl	0.0
CN[C@H]1NC[C@@H](N)[C@H]1Cl	0.5
CN[C@H]1NC[C@H](N)[C@H]1Cl	1.6
CN[C@H]1NC[C@@H](N)[C@@H]1Cl	1.6